Calculated geometry (gas phase, Å, at the energy minimum):

**F/N=C/C=C\OC(F)(F)F, C4H3F4NO**

Rotational constants (GHz): 3.393, 0.501, 0.472

13
C4H3F4NO
F -3.8964 0.5446 -0.8064
N -2.7600 0.0934 -1.4957
C -1.7617 0.1395 -0.6980
C -0.4767 -0.2856 -1.2130
C 0.6379 -0.2835 -0.4831
O 0.6030 0.1355 0.8297
C 1.7857 0.1032 1.4871
F 2.2918 -1.1268 1.5355
F 1.5754 0.5296 2.7117
F 2.6964 0.8809 0.9061
H -1.8752 0.4844 0.3223
H -0.4194 -0.6185 -2.2373
H 1.5993 -0.5966 -0.8589

**F/N=C\C=C/OC(F)(F)F, C4H3F4NO**

Rotational constants (GHz): 3.972, 0.502, 0.483

13
C4H3F4NO
F 1.7048 2.3915 -2.3356
N 2.0781 1.0387 -2.1972
C 1.3244 0.4760 -1.3292
C 0.2447 1.0821 -0.5784
C -0.4856 0.3952 0.3007
O -0.2292 -0.9386 0.5248
C -1.0297 -1.5465 1.4329
F -0.6539 -2.8019 1.5206
F -2.3096 -1.4990 1.0726
F -0.9361 -0.9790 2.6326
H 1.5696 -0.5677 -1.1837
H 0.0166 2.1228 -0.7308
H -1.2942 0.8264 0.8707

**Fc1ccc(/C=C/C=N\C2CC2)cc1, C12H12FN**

Rotational constants (GHz): 2.314, 0.214, 0.199

26
C12H12FN
F -1.1006 3.1717 -4.8847
C -0.9496 2.7011 -3.6375
C -0.3669 1.4566 -3.4601
C -0.2117 0.9719 -2.1711
C -0.6321 1.7180 -1.0626
C -0.4934 1.2462 0.3141
C -0.0291 0.0515 0.7205
C 0.0453 -0.2618 2.1428
N 0.4412 -1.3343 2.7181
C 0.8921 -2.4455 1.9602
C 1.9890 -3.2564 2.6005
C 0.5933 -3.7948 2.5611
C -1.2116 2.9698 -1.2891
C -1.3773 3.4717 -2.5740
H -0.0442 0.8907 -4.3211
H 0.2449 0.0025 -2.0311
H -0.8106 1.9494 1.0788
H 0.2912 -0.6858 -0.0017
H -0.2855 0.5366 2.8050
H 0.9006 -2.3904 0.8789
H 2.7273 -3.6941 1.9468
H 2.3539 -2.8859 3.5452
H 0.3726 -4.6016 1.8799
H 0.0281 -3.7830 3.4794
H -1.5402 3.5594 -0.4436
H -1.8267 4.4365 -2.7546

**Fc1ccc(/C=C/C=N/CCl)cc1, C10H9ClFN**

Rotational constants (GHz): 3.287, 0.173, 0.168

22
C10H9ClFN
F -2.7493 -3.7168 -2.7111
C -2.1238 -2.8196 -1.9354
C -2.4490 -2.7516 -0.5947
C -1.7901 -1.8177 0.1951
C -0.8238 -0.9617 -0.3409
C -0.1667 -0.0003 0.5413
C 0.7444 0.9237 0.1912
C 1.3257 1.8168 1.1721
N 2.1795 2.7063 0.8361
C 2.6747 3.5283 1.9029
Cl 4.4181 3.2157 2.1411
C -0.5253 -1.0661 -1.7056
C -1.1709 -1.9924 -2.5083
H -3.1972 -3.4149 -0.1881
H -2.0299 -1.7507 1.2480
H -0.4597 -0.0520 1.5857
H 1.0878 1.0478 -0.8269
H 1.0002 1.6942 2.2120
H 2.5895 4.5750 1.6297
H 2.1921 3.3415 2.8642
H 0.2214 -0.4223 -2.1477
H -0.9476 -2.0834 -3.5606

**Fc1ccc(/C=C\C=N/CCl)cc1, C10H9ClFN**

Rotational constants (GHz): 2.404, 0.237, 0.222

22
C10H9ClFN
F -1.1179 4.6821 -0.2962
C -0.5569 3.4646 -0.3087
C 0.3987 3.1803 -1.2685
C 0.9799 1.9209 -1.2671
C 0.5991 0.9466 -0.3372
C 1.2398 -0.3727 -0.3893
C 0.6726 -1.5658 -0.1274
C -0.7560 -1.7584 0.1201
N -1.3342 -2.7860 0.6217
C -0.4939 -3.8537 1.1059
Cl 0.0313 -4.9231 -0.2368
C -0.3539 1.2836 0.6298
C -0.9393 2.5431 0.6486
H 0.6763 3.9347 -1.9890
H 1.7328 1.6820 -2.0061
H 2.2840 -0.3693 -0.6812
H 1.2941 -2.4490 -0.1839
H -1.4147 -0.9550 -0.1976
H 0.4132 -3.5057 1.5983
H -1.0663 -4.4837 1.7753
H -0.6189 0.5676 1.3945
H -1.6699 2.8169 1.3948

**Fc1ccc(/C=C\C=N\CCl)cc1, C10H9ClFN**

Rotational constants (GHz): 1.281, 0.274, 0.235

22
C10H9ClFN
F -0.0000 0.5417 4.4996
C 0.2754 0.1078 3.2608
C 1.5934 -0.1338 2.9157
C 1.8678 -0.5895 1.6340
C 0.8457 -0.7828 0.6986
C 1.1848 -1.2631 -0.6487
C 0.6390 -0.8635 -1.8119
C -0.3166 0.2220 -1.9573
N -0.8859 0.4408 -3.0814
C -1.7775 1.5668 -3.1082
Cl -3.4622 0.9897 -3.2619
C -0.4747 -0.5508 1.0968
C -0.7682 -0.1002 2.3780
H 2.3768 0.0289 3.6406
H 2.8924 -0.7876 1.3491
H 1.9629 -2.0163 -0.6945
H 0.9441 -1.3376 -2.7349
H -0.5057 0.8602 -1.0896
H -1.5816 2.1710 -3.9879
H -1.7408 2.1780 -2.2045
H -1.2843 -0.7553 0.4102
H -1.7847 0.0736 2.6975